Distorted molecules: computed positions (Å) and forces (eV/Å, ±0.009); atoms in the order of the SMILES, hydrogens last

**N#C[C@H]1C(=O)NC(=O)[C@@H]1C(F)(F)F**

Energy above the relaxed shape: 1.20 eV

atom  x (Å)  y (Å)  z (Å)  Fx (eV/Å)  Fy (eV/Å)  Fz (eV/Å)
N1    0.19   -2.28  2.45   0.23       -0.30      0.05
C2    -0.10  -1.56  1.60   -0.32      -0.56      1.18
C3    -0.53  -0.56  0.68   0.59       1.52       0.47
C4    -0.84  0.81   1.38   5.45       -0.89      -6.17
O5    -1.54  1.00   2.23   -5.29      1.24       6.36
N6    -0.08  1.78   0.69   -0.24      -3.00      -0.57
C7    0.69   1.27   -0.37  -0.57      0.89       2.43
O8    1.37   1.96   -1.05  0.62       0.10       -1.16
C9    0.54   -0.24  -0.30  0.16       0.26       -2.99
C10   0.11   -0.70  -1.73  7.71       -4.51      2.40
F11   1.17   -0.52  -2.59  -0.76      0.13       0.73
F12   -0.01  -2.08  -1.62  -0.06      0.62       0.03
F13   -0.89  -0.29  -2.25  -5.94      3.08       -2.34
H14   -1.43  -0.82  0.20   -1.17      -0.58      -0.55
H15   -0.23  2.73   0.86   -0.08      1.85       0.23
H16   1.52   -0.70  -0.10  -0.34      0.13       -0.08

**COC[C@](N)(C#N)CNC(C)=O**

Energy above the relaxed shape: 0.71 eV

atom  x (Å)  y (Å)  z (Å)  Fx (eV/Å)  Fy (eV/Å)  Fz (eV/Å)
C1    1.03   0.28   -2.78  0.06       0.53       1.10
O2    0.78   -0.74  -1.83  -0.39      -0.44      0.39
C3    -0.52  -0.66  -1.24  2.37       0.81       0.62
C4    -0.44  -1.48  0.06   0.66       -0.12      -0.69
N5    0.00   -2.83  -0.30  -0.94      0.87       -0.59
C6    -1.79  -1.50  0.58   -5.36      -0.54      2.98
N7    -2.87  -1.51  1.13   4.46       0.17       -2.38
C8    0.47   -0.83  1.12   2.00       1.55       -1.86
N9    -0.01  0.44   1.65   0.68       -2.05      -0.71
C10   0.33   1.62   1.17   3.10       3.31       -3.39
C11   -0.31  2.86   1.76   -1.44      -2.18      0.99
O12   1.18   1.81   0.22   -2.41      -1.20      2.71
H13   2.04   0.10   -3.14  -0.17      0.12       -0.16
H14   0.98   1.25   -2.26  0.14       -0.32      -0.45
H15   0.30   0.24   -3.57  -0.13      -0.02      -0.46
H16   -0.74  0.37   -0.99  -0.15      0.10       -0.04
H17   -1.21  -1.05  -1.93  -1.24      -0.65      -0.73
H18   0.16   -3.40  0.49   0.19       -0.61      0.99
H19   0.83   -2.76  -0.85  0.48       0.08       -0.30
H20   1.47   -0.57  0.61   -1.50      -0.58      0.58
H21   0.66   -1.52  1.90   -0.05      -0.47      0.78
H22   -0.73  0.38   2.29   -1.50      0.16       1.42
H23   -0.83  2.60   2.70   0.34       0.25       -0.36
H24   -1.09  3.18   1.09   -0.20      0.32       -0.47
H25   0.38   3.62   1.93   1.00       0.89       0.03